# Conformers (computed, gas phase, atoms numbered as in the SMILES, hydrogens last, ±0.004 eV)

## C#CC[C@H]1COC(=O)[C@@H]1[C@H]1CO1

conformer	shape	ΔE (eV)
1	C2-C3-C4-C5 -59°; C7-C9-C10-C11 99°	0.000
2	C2-C3-C4-C5 61°; C7-C9-C10-C11 95°	0.013
3	C2-C3-C4-C5 -178°; C7-C9-C10-C11 -161°	0.033
4	C2-C3-C4-C5 62°; C7-C9-C10-C11 -145°	0.061

## C#CC[C@H]1COC(=O)[C@H]1CC#N

conformer	shape	ΔE (eV)
1	C2-C3-C4-C5 -57°; C7-C9-C10-C11 -178°	0.000
2	C2-C3-C4-C5 64°; C7-C9-C10-C11 179°	0.008
3	C2-C3-C4-C5 179°; C7-C9-C10-C11 61°	0.059
4	C2-C3-C4-C5 65°; C7-C9-C10-C11 56°	0.115
5	C2-C3-C4-C5 66°; C7-C9-C10-C11 -77°	0.136

## C#CC[C@H]1COC(=O)[C@@H]1CC#N

conformer	shape	ΔE (eV)
1	C2-C3-C4-C5 -62°; C7-C9-C10-C11 179°	0.000
2	C2-C3-C4-C5 -63°; C7-C9-C10-C11 -72°	0.020
3	C2-C3-C4-C5 59°; C7-C9-C10-C11 175°	0.023
4	C2-C3-C4-C5 178°; C7-C9-C10-C11 -71°	0.049
5	C2-C3-C4-C5 60°; C7-C9-C10-C11 -71°	0.068

## C#CC[C@H]1COC(=O)[C@H]1CCl

conformer	shape	ΔE (eV)
1	C2-C3-C4-C5 64°; C7-C9-C10-Cl11 -179°	0.000
2	C2-C3-C4-C5 -56°; C7-C9-C10-Cl11 -175°	0.012
3	C2-C3-C4-C5 177°; C7-C9-C10-Cl11 57°	0.051
4	C2-C3-C4-C5 172°; C7-C9-C10-Cl11 -165°	0.095
5	C2-C3-C4-C5 58°; C7-C9-C10-Cl11 -166°	0.113

## C#CC[C@H]1COC(=O)[C@@H]1CCl

conformer	shape	ΔE (eV)
1	C2-C3-C4-C5 -63°; C7-C9-C10-Cl11 174°	0.000
2	C2-C3-C4-C5 -62°; C7-C9-C10-Cl11 -70°	0.001
3	C2-C3-C4-C5 57°; C7-C9-C10-Cl11 174°	0.016
4	C2-C3-C4-C5 179°; C7-C9-C10-Cl11 -67°	0.036
5	C2-C3-C4-C5 65°; C7-C9-C10-Cl11 -64°	0.056

## C#CC[C@H]1COC(=O)[C@H]1CF

conformer	shape	ΔE (eV)
1	C2-C3-C4-C5 64°; C7-C9-C10-F11 179°	0.000
2	C2-C3-C4-C5 178°; C7-C9-C10-F11 61°	0.004
3	C2-C3-C4-C5 -55°; C7-C9-C10-F11 -178°	0.014
4	C2-C3-C4-C5 62°; C7-C9-C10-F11 61°	0.033
5	C2-C3-C4-C5 66°; C7-C9-C10-F11 60°	0.059